Bonds broken and formed (calculated, isolated molecules, 298.15 K, bond dissociation enthalpies in kcal/mol, from a machine-learned potential, ±0.5 kcal/mol)

CNC(=O)C[N+](=O)[O-] + CCl (chloromethane) -> C (methane) + O=C(C[N+](=O)[O-])NCCl; broken H-C in CNC(=O)C[N+](=O)[O-] 94.1, C-Cl in CCl (chloromethane) 83.6; formed H-C in C (methane) 104.7, C-Cl in O=C(C[N+](=O)[O-])NCCl 77.4; ΔH 177.7 - 182.1 = -4.4 kcal/mol

COCC(=O)NCS + Cl (hydrogen chloride) -> COCC(=O)NCCl + S (hydrogen sulfide); broken C-S in COCC(=O)NCS 68.6, Cl-H in Cl (hydrogen chloride) 103.0; formed C-Cl in COCC(=O)NCCl 77.9, S-H in S (hydrogen sulfide) 90.9; ΔH 171.6 - 168.8 = 2.8 kcal/mol

COCNC(=O)CCO + [H][H] (hydrogen) -> COC (dimethyl ether) + NC(=O)CCO; broken C-N in COCNC(=O)CCO 97.4, H-H in [H][H] (hydrogen) 104.1; formed C-H in COC (dimethyl ether) 96.1, N-H in NC(=O)CCO 113.3; ΔH 201.5 - 209.4 = -7.9 kcal/mol

COCNC(=O)COC + O (water) -> CO (methanol) + COCNC(=O)CO; broken C-O in COCNC(=O)COC 83.8, O-H in O (water) 118.6; formed C-O in CO (methanol) 91.8, O-H in COCNC(=O)CO 105.8; ΔH 202.4 - 197.6 = 4.8 kcal/mol